Proton affinities (computed, gas phase, 298.15 K, machine-learned potential, ±2 kJ/mol)

C#CC(=O)C=CC(O)P(C)C:

{"ion_formed": "C#CC(=O)C=CC(O)[PH+](C)C", "atom": "P", "proton_affinity_kj_per_mol": 963.0}
{"ion_formed": "C#CC(=[OH+])C=CC(O)P(C)C", "atom": "O", "proton_affinity_kj_per_mol": 882.0}

O=S(=O)(NCO)c1cccc(C(F)(F)F)c1:

{"ion_formed": "O=S(=[OH+])(NCO)c1cccc(C(F)(F)F)c1", "atom": "O", "proton_affinity_kj_per_mol": 807.9}
{"ion_formed": "O=S(=O)(NC[OH2+])c1cccc(C(F)(F)F)c1", "atom": "O", "proton_affinity_kj_per_mol": 798.1}

C=CC(N)C(=O)NCC(=O)O:

{"ion_formed": "C=CC([NH3+])C(=O)NCC(=O)O", "atom": "N", "proton_affinity_kj_per_mol": 931.8}
{"ion_formed": "C=CC(N)C(=[OH+])NCC(=O)O", "atom": "O", "proton_affinity_kj_per_mol": 921.8}

O=C(O)NC(C(=O)O)c1ccco1:

{"ion_formed": "O=C(O)C(NC(O)=[OH+])c1ccco1", "atom": "O", "proton_affinity_kj_per_mol": 879.9}
{"ion_formed": "O=C(O)NC(C(O)=[OH+])c1ccco1", "atom": "O", "proton_affinity_kj_per_mol": 859.2}

CCc1cccc2cc(O)[nH]c12:

{"ion_formed": "CCc1cccc2cc([OH2+])[nH]c12", "atom": "O", "proton_affinity_kj_per_mol": 718.3}

CCCC(CC)CNC(C)=O:

{"ion_formed": "CCCC(CC)CNC(C)=[OH+]", "atom": "O", "proton_affinity_kj_per_mol": 909.9}